**Conformers, calculated (gas phase, atoms numbered as in the SMILES, hydrogens last, from a machine-learned potential, ±0.4 kJ/mol)**

C=C(C)N1C[C@@H]1[SiH3]:

conformer	shape	ΔE (kJ/mol)
1	C1-C2-N4-C5 -107°	0.0
2	C1-C2-N4-C5 38°	0.0
3	C1-C2-N4-C5 125°	7.3
4	C1-C2-N4-C5 173°	18.2

C=C[C@@H]1C[N@]1B(O)O:

conformer	shape	ΔE (kJ/mol)
1	C1-C2-C3-C4 -154°; C4-N5-B6-O7 -137°; N5-B6-O7-H15 5°; N5-B6-O8-H16 175°	0.0
2	C1-C2-C3-C4 -27°; C4-N5-B6-O7 38°; N5-B6-O7-H15 173°; N5-B6-O8-H16 0°	12.2
3	C1-C2-C3-C4 -149°; C4-N5-B6-O7 -139°; N5-B6-O7-H15 -176°; N5-B6-O8-H16 174°	16.4
4	C1-C2-C3-C4 -33°; C4-N5-B6-O7 47°; N5-B6-O7-H15 173°; N5-B6-O8-H16 -177°	23.2

C=C[C@@H]1CN1C#N:

conformer	shape	ΔE (kJ/mol)
1	C1-C2-C3-C4 -152°	0.0
2	C1-C2-C3-C4 77°	1.6
3	C1-C2-C3-C4 -30°	7.2
4	C1-C2-C3-C4 4°	8.6
5	C1-C2-C3-C4 -83°	10.6